Enthalpies of isomers (calculated, gas phase, 298.15 K)

C10H11FN4O3S2 (±0.9 kcal/mol):

isomer: relative enthalpy (kcal/mol)
NS(=O)(=O)c1cc(SCNNc2ccnc(F)c2)co1: 0.0
CN(C)Cc1c(O)cc(F)cc1S(=O)(=O)c1nnns1: 10.0

C11H16F4O (±0.3 kcal/mol):

CO[C@@H]1CC[C@@H](/C=C/C(F)(F)F)C[C@@H](F)C1: 0.0
CO[C@@H]1CC[C@@H](/C=C/C(F)(F)F)C[C@H](F)C1: 0.4
CO[C@@H]1CC[C@@H](/C=C\C(F)(F)F)C[C@@H](F)C1: 1.8
CO[C@@H]1CC[C@@H](/C=C\C(F)(F)F)C[C@H](F)C1: 3.0

C6H8F2N2 (±0.2 kcal/mol):

C/N=C(/CC#N)CC(F)F: 0.0
C/N=C(\CC#N)CC(F)F: 0.7

C8H13FO2 (±0.2 kcal/mol):

COC(=O)[C@@H]1CCCC[C@H]1F: 0.0
COC(=O)[C@@H]1CCCC[C@@H]1F: 0.5